## Calculated geometry and vibrations (gas phase, Å, at the energy minimum)

### Nc1ccc(C(=O)O)cn1, C6H6N2O2

Frequencies (harmonic, cm-1): 72, 102, 188, 263, 354, 384, 397, 418, 464, 504, 529, 593, 618, 651, 747, 752, 799, 848, 870, 981, 1006, 1035, 1072, 1119, 1152, 1226, 1316, 1342, 1358, 1398, 1436, 1544, 1617, 1639, 1665, 1791, 3193, 3201, 3212, 3597, 3723, 3785
Zero-point energy: 75.7 kcal/mol
Entropy at 298.15 K (vibrations below 60 cm^-1 counted as 60): 378.4 J/(mol K)
Rotational constants (GHz): 3.922, 0.820, 0.679

16
Nc1ccc(C(=O)O)cn1
H -0.583 -0.360 -2.574
N -1.056 2.183 -1.933
C 0.766 -1.671 1.642
H 1.276 -1.910 3.415
O 0.974 -1.167 2.878
N -0.354 1.593 0.170
C -0.578 1.216 -1.091
H -0.961 3.125 -1.597
H 0.224 -2.071 -0.936
H 0.239 0.995 2.043
C 0.056 -1.044 -0.645
H -0.938 2.049 -2.920
C 0.292 -0.664 0.681
C 0.068 0.663 1.028
O 0.961 -2.833 1.381
C -0.385 -0.103 -1.544

### Nc1ccc(C(F)(F)F)nc1, C6H5F3N2

Frequencies (harmonic, cm-1): 33, 91, 178, 230, 299, 317, 353, 408, 423, 427, 510, 572, 584, 599, 621, 654, 770, 782, 853, 859, 925, 976, 1037, 1095, 1118, 1156, 1198, 1205, 1292, 1326, 1333, 1379, 1459, 1539, 1634, 1644, 1671, 3158, 3186, 3228, 3576, 3681
Zero-point energy: 69.2 kcal/mol
Entropy at 298.15 K (vibrations below 60 cm^-1 counted as 60): 395.3 J/(mol K)
Rotational constants (GHz): 2.888, 0.651, 0.586

16
Nc1ccc(C(F)(F)F)nc1
H 0.652 -2.203 0.241
H 0.822 2.996 1.591
C -1.337 -1.706 -1.591
H -0.629 2.474 -0.259
C -0.589 -0.737 -0.716
N 1.342 2.141 1.492
C -0.322 1.443 -0.123
N -0.948 0.539 -0.861
C 1.050 -0.204 0.928
F -1.105 -1.481 -2.887
H 1.774 1.857 2.354
F -2.656 -1.628 -1.407
F -0.973 -2.971 -1.337
H 1.829 -0.495 1.620
C 0.691 1.134 0.796
C 0.399 -1.158 0.159

### Nc1ccc(C2CC2)cn1, C8H10N2

Frequencies (harmonic, cm-1): 57, 114, 171, 236, 334, 353, 404, 408, 446, 528, 538, 610, 654, 717, 771, 795, 828, 836, 868, 913, 925, 958, 977, 1038, 1051, 1065, 1073, 1092, 1133, 1160, 1205, 1211, 1255, 1295, 1334, 1355, 1396, 1451, 1476, 1517, 1544, 1621, 1640, 1669, 3143, 3146, 3157, 3169, 3171, 3194, 3229, 3242, 3574, 3689
Zero-point energy: 105.4 kcal/mol
Entropy at 298.15 K (vibrations below 60 cm^-1 counted as 60): 382.4 J/(mol K)
Rotational constants (GHz): 4.264, 0.764, 0.683

20
Nc1ccc(C2CC2)cn1
H -0.190 -1.739 0.447
H 1.513 0.929 3.919
H 0.153 -1.505 -3.433
N 0.593 1.985 1.092
C -1.543 -1.198 -2.030
C -0.113 -1.472 -2.388
H 0.488 -0.969 2.693
C 0.408 -0.272 1.871
C 0.211 1.552 -0.115
H -1.945 -1.681 -1.152
N 1.022 1.572 3.323
H -0.512 0.693 -2.496
C -0.086 0.234 -0.429
H 0.145 2.314 -0.884
C 0.025 -0.692 0.615
H -2.249 -1.047 -2.831
C -0.497 -0.137 -1.803
H 0.448 -2.141 -1.754
H 1.443 2.486 3.287
C 0.686 1.089 2.069